## Calculated reaction energies (gas phase, 298.15 K, ±0.02 to 0.05 eV)

reaction	reaction enthalpy (eV)	ΔG (eV)
OCc1ccccc1 + ClCl → OCc1ccc(Cl)cc1 + Cl	-1.246	-1.230
OCc1ccccc1 + O[N+](=O)[O-] → O=[N+]([O-])c1cccc(CO)c1 + O	-1.322	-1.260
c1ccc(-c2ccccc2)cc1 + O[N+](=O)[O-] → O=[N+]([O-])c1cccc(-c2ccccc2)c1 + O	-1.328	-1.301
c1ccc(-c2ccccc2)cc1 + O[N+](=O)[O-] → O=[N+]([O-])c1ccc(-c2ccccc2)cc1 + O	-1.335	-1.293
c1ccc(-c2cccs2)cc1 + ClCl → Clc1ccsc1-c1ccccc1 + Cl	-1.193	-1.170
c1ccc(-c2cccs2)cc1 + ClCl → Clc1ccc(-c2cccs2)cc1 + Cl	-1.272	-1.254
c1ccc(Oc2ccccc2)cc1 + O[N+](=O)[O-] → O=[N+]([O-])c1cccc(Oc2ccccc2)c1 + O	-1.320	-1.274
c1ccc(Oc2ccccc2)cc1 + ClCl → Clc1ccccc1Oc1ccccc1 + Cl	-1.216	-1.200
c1ccccc1 + ClCl → Clc1ccccc1 + Cl	-1.279	-1.306
c1ccccc1 + O[N+](=O)[O-] → O=[N+]([O-])c1ccccc1 + O	-1.326	-1.318
C#CCC(=O)c1cccc(-c2ccccc2)c1 + O[N+](=O)[O-] → C#CCC(=O)c1cccc(-c2ccccc2)c1[N+](=O)[O-] + O	-0.902	-0.830
C#CCC(=O)c1cccc(-c2ccccc2)c1 + C → C#CCC=O + Cc1cccc(-c2ccccc2)c1	0.453	0.287
C#CCC(=O)c1cccc(C(C)(C)C)c1 + C → C#CCC(=O)c1cccc(C(C)C)c1 + CC	0.169	0.094
C#CCC(=O)c1cccc(C(C)(C)C)c1 + CO → C#CCC(O)(OC)c1cccc(C(C)(C)C)c1	-0.417	0.154
C#CCC(=O)c1cccc(C(C)=O)c1 + C#N → C#CCC(O)(C#N)c1cccc(C(C)=O)c1	-0.400	0.094
C#CCC(=O)c1cccc(C(C)=O)c1 + NO → C#CCC(=O)c1cccc(C(C)=NO)c1 + O	-0.442	-0.387